Proton affinity by substituent, calculated (isolated molecules, 298.15 K, from a machine-learned potential, ±0.018 eV)

substituent: molecule, product, proton affinity (eV)
bromo: NCC(=O)OCBr, NCC(=[OH+])OCBr, 8.777
acetoxy: CC(=O)OCOC(=O)CN, CC(=O)OCOC(=[OH+])CN, 8.843
chloro: NCC(=O)OCCl, NCC(=[OH+])OCCl, 8.845
methylsulfonyl: CS(=O)(=O)COC(=O)CN, CS(=O)(=O)COC(=[OH+])CN, 8.846
hydroxy: NCC(=O)OCO, NCC(=[OH+])OCO, 8.933
mercapto: NCC(=O)OCS, NCC(=[OH+])OCS, 8.958
carboxy: NCC(=O)OCC(=O)O, NCC(=[OH+])OCC(=O)O, 8.993
formyl: NCC(=O)OCC=O, NCC(=[OH+])OCC=O, 8.996
H: COC(=O)CN, COC(=[OH+])CN, 9.017
methoxycarbonyl: COC(=O)COC(=O)CN, COC(=O)COC(=[OH+])CN, 9.095
methylthio: CSCOC(=O)CN, CSCOC(=[OH+])CN, 9.122
methyl: CCOC(=O)CN, CCOC(=[OH+])CN, 9.130
vinyl: C=CCOC(=O)CN, C=CCOC(=[OH+])CN, 9.143
acetyl: CC(=O)COC(=O)CN, CC(=O)COC(=[OH+])CN, 9.167
hydroxymethyl: NCC(=O)OCCO, NCC(=[OH+])OCCO, 9.179
isopropyl: CC(C)COC(=O)CN, CC(C)COC(=[OH+])CN, 9.182
tert-butyl: CC(C)(C)COC(=O)CN, CC(C)(C)COC(=[OH+])CN, 9.195
cyclopropyl: NCC(=O)OCC1CC1, NCC(=[OH+])OCC1CC1, 9.201
acetamido: CC(=O)NCOC(=O)CN, CC(=O)NCOC(=[OH+])CN, 9.251
benzyl: NCC(=O)OCCc1ccccc1, NCC(=[OH+])OCCc1ccccc1, 9.318